**Computed geometry and vibrations of C/N=C(/Br)CC(C)(C)C, C7H14BrN (gas phase, Å, at the energy minimum)**

23
C/N=C(/Br)CC(C)(C)C
H -1.8026 1.9862 0.9827
H 1.5394 1.7645 -0.6683
H -1.6776 -0.4576 1.0979
N 0.3619 -2.5336 -0.3997
H -1.4325 -0.5072 -0.6426
C -0.9157 -0.4889 0.3195
H -1.5625 1.8972 -0.7662
C -0.1511 -1.7786 0.4580
H 1.3766 0.1965 1.8926
H 1.1026 1.9365 1.7894
C 0.2793 -2.2410 -1.8185
H -0.3935 -1.4245 -2.0825
C 0.6165 0.9612 1.7402
C 0.9700 0.8359 -0.7204
H 1.2784 -1.9980 -2.1774
H 1.6722 0.0073 -0.6242
C -1.0494 1.9704 0.1940
C -0.0779 0.8076 0.3893
Br 0.0105 -2.3809 2.2884
H -0.0395 -3.1480 -2.3272
H -0.5138 2.9197 0.2194
H -0.0969 0.8929 2.5617
H 0.5057 0.7826 -1.7061

Frequencies (harmonic, cm-1): 42, 98, 132, 168, 224, 235, 244, 246, 302, 311, 330, 352, 374, 403, 424, 430, 574, 706, 765, 894, 928, 951, 956, 964, 969, 1052, 1073, 1095, 1126, 1152, 1212, 1238, 1279, 1322, 1345, 1403, 1408, 1433, 1438, 1476, 1485, 1490, 1492, 1498, 1508, 1514, 1519, 1525, 1724, 3025, 3028, 3033, 3034, 3046, 3100, 3102, 3105, 3106, 3108, 3111, 3113, 3122, 3125
Zero-point energy: 5.454 eV
Entropy at 298.15 K (vibrations below 60 cm^-1 counted as 60): 436.0 J/(mol K)
Rotational constants (GHz): 1.438, 0.779, 0.575